Bond strengths, computed (isolated molecules, 298.15 K, ±0.6 kcal/mol)

**CCc1cc(N=Cc2ccnc(N)c2)cnc1C=NO**

bond	radicals formed	bond dissociation enthalpy (kcal/mol)
C-H	CCc1cc(N=Cc2[c]cnc(N)c2)cnc1C=NO + hydrogen atom ([H])	115.0
C-H	CCc1[c]c(N=Cc2ccnc(N)c2)cnc1C=NO + hydrogen atom ([H])	113.9
C-H	CCc1cc(N=Cc2[c]c(N)ncc2)cnc1C=NO + hydrogen atom ([H])	113.4
C-H	CCc1cc(N=Cc2c[c]nc(N)c2)cnc1C=NO + hydrogen atom ([H])	107.7
C-C	CCc1[c]ncc(N=Cc2ccnc(N)c2)c1 + [CH]=NO	106.8
C-C	[CH]=Nc1cnc(C=NO)c(CC)c1 + Nc1c[c]ccn1	106.5
C-H	CCc1cc(N=Cc2ccnc(N)c2)[c]nc1C=NO + hydrogen atom ([H])	106.1
C-N	CCc1cc(N=Cc2c[c]ncc2)cnc1C=NO + amino radical ([NH2])	105.6
C-H	CCc1cc(N=Cc2ccnc(N)c2)cnc1[C]=NO + hydrogen atom ([H])	103.2
C-C	ethyl radical ([CH2]C) + Nc1cc(C=Nc2c[c]c(C=NO)nc2)ccn1	102.3
C-H	[CH2]Cc1cc(N=Cc2ccnc(N)c2)cnc1C=NO + hydrogen atom ([H])	102.0
C-H	CCc1cc(N=[C]c2ccnc(N)c2)cnc1C=NO + hydrogen atom ([H])	99.0
N-H	CCc1cc(N=Cc2ccnc([NH])c2)cnc1C=NO + hydrogen atom ([H])	95.3
C-N	CCc1c[c]cnc1C=NO + [N]=Cc1ccnc(N)c1	93.9
C-H	C[CH]c1cc(N=Cc2ccnc(N)c2)cnc1C=NO + hydrogen atom ([H])	87.5
O-H	CCc1cc(N=Cc2ccnc(N)c2)cnc1C=N[O] + hydrogen atom ([H])	84.0
C-C	methyl radical ([CH3]) + [CH2]c1cc(N=Cc2ccnc(N)c2)cnc1C=NO	77.7
N-O	CCc1cc(N=Cc2ccnc(N)c2)cnc1C=[N] + hydroxyl radical ([OH])	61.2

**N#CC(N)CS**

bond	radicals formed	bond dissociation enthalpy (kcal/mol)
C-C	[C]#N + N[CH]CS	110.8
N-H	N#CC([NH])CS + hydrogen atom ([H])	103.8
C-H	N#CC(N)[CH]S + hydrogen atom ([H])	94.8
S-H	N#CC(N)C[S] + hydrogen atom ([H])	88.2
C-H	N#C[C](N)CS + hydrogen atom ([H])	82.6
C-N	N#C[CH]CS + amino radical ([NH2])	78.9
C-S	[CH2]C(N)C#N + sulfanyl radical ([SH])	76.9
C-C	N#C[CH]N + [CH2]S	68.8